## Enthalpies of isomers, computed (isolated molecules, 298.15 K)

### C12H13NO3 (±0.7 kcal/mol)

| isomer | enthalpy above the lowest of these (kcal/mol) |
| --- | --- |
| Cc1ccc([C@H]2COC(=O)[C@@H]2C(N)=O)cc1 | 0.0 |
| CC(=O)NCC(=O)/C=C(\O)c1ccccc1 | 12.5 |
| COC(=O)/C=C/c1cccc(NC(C)=O)c1 | 17.7 |
| COc1ccc(CC(=O)[C@H](O)CC#N)cc1 | 42.7 |

### C12H17BrN4O3S (±0.9 kcal/mol)

| isomer | enthalpy above the lowest of these (kcal/mol) |
| --- | --- |
| CC(=O)N[C@H]1c2cnsc2[C@H]([C@H](C)N)[C@H]([N+](=O)[O-])C[C@H]1Br | 0.0 |
| COc1cnnc(C(=O)[C@H]2C[C@](Br)(NN)[C@H](O)[C@@H]2SC)c1 | 8.5 |

### C11H13NO2 (±0.2 kcal/mol)

| isomer | enthalpy above the lowest of these (kcal/mol) |
| --- | --- |
| NCc1cccc(/C=C/CC(=O)O)c1 | 0.0 |
| NCc1cccc(/C=C\CC(=O)O)c1 | 0.4 |

### C6H10O4 (±0.5 kcal/mol)

| isomer | enthalpy above the lowest of these (kcal/mol) |
| --- | --- |
| CCC(=O)C[C@H](O)C(=O)O | 0.0 |
| CC(=O)COCOC(C)=O | 17.3 |
| COCC(=O)OCC(C)=O | 26.5 |
| O=C(OCO)OCC1CC1 | 27.0 |
| O=C(O)CCO/C=C\CO | 27.9 |
| CO[C@H]1C[C@H](OC)C(=O)O1 | 28.0 |
| COCC(=O)/C=C(\O)OC | 34.5 |
| CO[C@](O)(C=O)C[C@H]1CO1 | 56.6 |

### C7H12FNO (±0.2 kcal/mol)

| isomer | enthalpy above the lowest of these (kcal/mol) |
| --- | --- |
| CC(=O)N[C@H]1CCC[C@H]1F | 0.0 |
| CC(=O)N[C@H]1CCC[C@@H]1F | 1.0 |

### C8H11N3O2S (±0.2 kcal/mol)

| isomer | enthalpy above the lowest of these (kcal/mol) |
| --- | --- |
| NCc1cnc(/C=N/O)cc1SCO | 0.0 |
| NCc1cnc(/C=N\O)cc1SCO | 3.7 |